**Calculated proton affinities (isolated molecules, 298.15 K, machine-learned potential, ±0.018 eV)**

**N=CCCF**

ion formed: atom; proton affinity (eV)
[NH2+]=CCCF: N; 9.409

**C#CCC=[O+][O-]**

C#CCC=[OH+2][O-]: O; 6.003

**Oc1cnccc1S**

Oc1c[nH+]ccc1S: N; 9.733
Oc1cnccc1[SH2+]: S; 7.962
[OH2+]c1cnccc1S: O; 7.569